## Calculated enthalpies of isomers (isolated molecules, 298.15 K)

### C11H25N3O2S (±3 kJ/mol)

isomer: enthalpy above the lowest of these (kJ/mol)
C[C@@H]1CC[C@H](N(C)C)[C@@H](N)[C@@H](S(N)(=O)=O)CC1: 0
CO[C@@H]1[C@H]([C@@H](CO)NN)SCN[C@@H]1C(C)(C)C: 115

### C3H3N3O (±1.4 kJ/mol)

O=Cc1ncn[nH]1: 0
O=Cn1cnnc1: 27
Oc1cnncn1: 42
Oc1cncnn1: 55
Oc1ccnnn1: 110
Oc1cnnnc1: 149
[N-]=[N+]=N/C=C/C=O: 188
C=Cc1nnno1: 196